**Conformers (calculated, isolated molecules, atoms numbered as in the SMILES, hydrogens last, from a machine-learned potential, ±0.1 kcal/mol)**

**NC(=O)[C@H]1CC[C@H](Nc2ccccc2)C1**

conformer: shape | energy above the lowest (kcal/mol)
1: H16-N1-C2-O3 179°; N1-C2-C4-C5 137°; C6-C7-N8-C9 164°; C7-N8-C9-C10 14° | 0.00
2: H16-N1-C2-O3 -176°; N1-C2-C4-C5 114°; C6-C7-N8-C9 165°; C7-N8-C9-C10 -168° | 0.02
3: H16-N1-C2-O3 -174°; N1-C2-C4-C5 105°; C6-C7-N8-C9 165°; C7-N8-C9-C10 14° | 0.03
4: H16-N1-C2-O3 174°; N1-C2-C4-C5 97°; C6-C7-N8-C9 84°; C7-N8-C9-C10 168° | 0.18
5: H16-N1-C2-O3 179°; N1-C2-C4-C5 85°; C6-C7-N8-C9 157°; C7-N8-C9-C10 -166° | 0.70

**NC(=O)[C@H]1CC[C@@](O)(C(=O)N[C@H]2C[C@H]3CCC[C@]32[N+](=O)[O-])C1**

1: H23-N1-C2-O3 -179°; N1-C2-C4-C5 92°; C6-C7-O8-H30 115°; C6-C7-C9-O10 -114°; C7-C9-N11-C12 178°; hydrogen bond O8-H···O10 1.92 Å; hydrogen bond N11-H···O3 1.91 Å | 0.00
2: H23-N1-C2-O3 160°; N1-C2-C4-C5 36°; C6-C7-O8-H30 -70°; C6-C7-C9-O10 48°; C7-C9-N11-C12 179° | 6.86

**NC(=O)[C@H]1CC[C@H](O[C@H]2CC[C@H](Cl)[C@H](/C=N\c3ncc[nH]3)S2)NC1**

1: H25-N1-C2-O3 3°; N1-C2-C4-C5 116°; C6-C7-O8-C9 163°; C7-O8-C9-C10 158°; C12-C14-C15-N16 160°; C2 on C4 equatorial; O8 on C7 equatorial; O8 on C9 equatorial; Cl13 on C12 equatorial; C15 on C14 axial | 0.00
2: H25-N1-C2-O3 166°; N1-C2-C4-C5 164°; C6-C7-O8-C9 174°; C7-O8-C9-C10 179°; C12-C14-C15-N16 149° | 2.44
3: H25-N1-C2-O3 8°; N1-C2-C4-C5 17°; C6-C7-O8-C9 -176°; C7-O8-C9-C10 178°; C12-C14-C15-N16 88° | 3.75
4: H25-N1-C2-O3 1°; N1-C2-C4-C5 125°; C6-C7-O8-C9 166°; C7-O8-C9-C10 156°; C12-C14-C15-N16 145°; C2 on C4 equatorial; O8 on C7 equatorial; O8 on C9 equatorial; Cl13 on C12 equatorial; C15 on C14 axial | 5.38
5: H25-N1-C2-O3 -173°; N1-C2-C4-C5 -79°; C6-C7-O8-C9 76°; C7-O8-C9-C10 153°; C12-C14-C15-N16 88°; hydrogen bond N1-H···N23 2.23 Å | 6.91

**NC(=O)[C@H]1CC[C@H](O[C@H]2CC[C@@H](Cl)[C@@H](/C=N\c3ncc[nH]3)S2)NC1**

1: H25-N1-C2-O3 173°; N1-C2-C4-C5 121°; C6-C7-O8-C9 163°; C7-O8-C9-C10 158°; C12-C14-C15-N16 -87°; C2 on C4 equatorial; O8 on C7 equatorial; O8 on C9 equatorial; Cl13 on C12 axial; C15 on C14 equatorial | 0.00
2: H25-N1-C2-O3 179°; N1-C2-C4-C5 120°; C6-C7-O8-C9 162°; C7-O8-C9-C10 156°; C12-C14-C15-N16 -149°; C2 on C4 equatorial; O8 on C7 equatorial; O8 on C9 equatorial; Cl13 on C12 axial; C15 on C14 equatorial | 1.36
3: H25-N1-C2-O3 1°; N1-C2-C4-C5 117°; C6-C7-O8-C9 72°; C7-O8-C9-C10 140°; C12-C14-C15-N16 -87°; C2 on C4 equatorial; O8 on C7 equatorial; O8 on C9 equatorial; Cl13 on C12 axial; C15 on C14 equatorial | 3.14
4: H25-N1-C2-O3 4°; N1-C2-C4-C5 124°; C6-C7-O8-C9 65°; C7-O8-C9-C10 140°; C12-C14-C15-N16 -154°; C2 on C4 equatorial; O8 on C7 equatorial; O8 on C9 equatorial; Cl13 on C12 axial; C15 on C14 equatorial | 4.91
5: H25-N1-C2-O3 -7°; N1-C2-C4-C5 -62°; C6-C7-O8-C9 74°; C7-O8-C9-C10 141°; C12-C14-C15-N16 -85°; C2 on C4 equatorial; O8 on C7 equatorial; O8 on C9 equatorial; Cl13 on C12 axial; C15 on C14 equatorial | 5.47

**NC(=O)[C@H]1CC[C@H](O[C@@H]2CC[C@@H](Cl)[C@H](/C=N/c3ncc[nH]3)S2)NC1**

1: H25-N1-C2-O3 -166°; N1-C2-C4-C5 -105°; C6-C7-O8-C9 91°; C7-O8-C9-C10 -160°; C12-C14-C15-N16 137°; C2 on C4 axial; O8 on C7 axial; O8 on C9 equatorial; Cl13 on C12 equatorial; C15 on C14 equatorial; hydrogen bond N1-H···N23 2.09 Å | 0.00
2: H25-N1-C2-O3 -166°; N1-C2-C4-C5 -104°; C6-C7-O8-C9 174°; C7-O8-C9-C10 95°; C12-C14-C15-N16 -28°; C2 on C4 axial; O8 on C7 axial; O8 on C9 equatorial; Cl13 on C12 equatorial; C15 on C14 equatorial; hydrogen bond N1-H···N23 2.10 Å | 3.12
3: H25-N1-C2-O3 -4°; N1-C2-C4-C5 -77°; C6-C7-O8-C9 162°; C7-O8-C9-C10 -153°; C12-C14-C15-N16 133°; hydrogen bond N1-H···N23 2.28 Å | 3.97
4: H25-N1-C2-O3 -166°; N1-C2-C4-C5 -104°; C6-C7-O8-C9 71°; C7-O8-C9-C10 35°; C12-C14-C15-N16 -116°; C2 on C4 axial; O8 on C7 axial; O8 on C9 equatorial; Cl13 on C12 equatorial; C15 on C14 equatorial; hydrogen bond N1-H···N23 2.09 Å | 4.03
5: H25-N1-C2-O3 6°; N1-C2-C4-C5 16°; C6-C7-O8-C9 87°; C7-O8-C9-C10 -162°; C12-C14-C15-N16 -26°; C2 on C4 axial; O8 on C7 axial; O8 on C9 equatorial; Cl13 on C12 equatorial; C15 on C14 equatorial | 4.30

**NC(=O)[C@H]1CC[C@H](OCCSc2c[nH]nn2)N1**

1: H18-N1-C2-O3 172°; N1-C2-C4-C5 -99°; C6-C7-O8-C9 -159°; C7-O8-C9-C10 -63°; O8-C9-C10-S11 178°; hydrogen bond N17-H···N16 2.18 Å | 0.00
2: H18-N1-C2-O3 2°; N1-C2-C4-C5 -112°; C6-C7-O8-C9 82°; C7-O8-C9-C10 -162°; O8-C9-C10-S11 -180° | 2.01
3: H18-N1-C2-O3 -10°; N1-C2-C4-C5 -153°; C6-C7-O8-C9 157°; C7-O8-C9-C10 -104°; O8-C9-C10-S11 53° | 2.04
4: H18-N1-C2-O3 175°; N1-C2-C4-C5 -107°; C6-C7-O8-C9 138°; C7-O8-C9-C10 74°; O8-C9-C10-S11 -178° | 2.77
5: H18-N1-C2-O3 -173°; N1-C2-C4-C5 -134°; C6-C7-O8-C9 172°; C7-O8-C9-C10 133°; O8-C9-C10-S11 -61° | 3.30